Computed geometry and vibrations (isolated molecules, Å, at the energy minimum)

**CC(=O)NN1CC[C@@H](S(C)(=O)=O)CC1=O, C8H14N2O4S**

29
CC(=O)NN1CC[C@@H](S(C)(=O)=O)CC1=O
C -2.8228 1.1981 3.4538
C -1.7586 0.6525 2.5436
O -0.5722 0.7730 2.7461
N -2.2418 -0.0605 1.4525
N -1.3383 -0.2903 0.4231
C -0.5260 -1.4901 0.6018
C 0.3771 -1.7225 -0.5917
C 1.1504 -0.4437 -0.8846
S 2.3192 -0.7892 -2.1925
C 3.2195 0.7172 -2.3897
O 3.2284 -1.7842 -1.7016
O 1.5770 -1.0278 -3.3978
C 0.1786 0.6601 -1.2694
C -0.9546 0.8292 -0.2800
O -1.5455 1.8839 -0.1646
H -3.8177 0.8390 3.2020
H -2.8023 2.2833 3.3752
H -2.5836 0.9261 4.4778
H -3.1557 0.2057 1.1215
H -1.2096 -2.3274 0.7296
H 0.0636 -1.3833 1.5148
H -0.2092 -1.9922 -1.4716
H 1.0580 -2.5426 -0.3713
H 1.7511 -0.1623 -0.0163
H 3.9845 0.4981 -3.1310
H 3.6805 0.9865 -1.4434
H 2.5575 1.4972 -2.7530
H 0.6535 1.6361 -1.3410
H -0.2611 0.4299 -2.2422

Vibrational wavenumbers, cm⁻¹: 11, 34, 46, 81, 88, 114, 120, 145, 188, 206, 227, 277, 297, 330, 344, 359, 385, 426, 480, 506, 516, 541, 546, 604, 623, 649, 680, 764, 781, 801, 901, 924, 952, 968, 973, 988, 1020, 1025, 1057, 1096, 1140, 1152, 1179, 1189, 1228, 1246, 1271, 1298, 1307, 1324, 1344, 1353, 1368, 1376, 1395, 1404, 1454, 1461, 1466, 1476, 1480, 1494, 1502, 1514, 1533, 1744, 1789, 3046, 3054, 3058, 3062, 3063, 3066, 3107, 3124, 3128, 3146, 3158, 3168, 3179, 3597
Zero-point energy: 146.6 kcal/mol
Entropy at 298.15 K (vibrations below 60 cm^-1 counted as 60): 528.6 J/(mol K)
Rotational constants (GHz): 1.377, 0.271, 0.260

**CC(=O)NN1CC[C@@H]([N+](=O)[O-])CC1=O, C7H11N3O4**

25
CC(=O)NN1CC[C@@H]([N+](=O)[O-])CC1=O
C -2.4411 1.5623 -2.8092
C -1.2944 0.7945 -2.2089
O -0.4506 0.2232 -2.8653
N -1.2201 0.8849 -0.8322
N -0.3224 0.0400 -0.1901
C 1.0648 0.4834 -0.2100
C 1.9710 -0.6276 0.2791
C 1.5003 -1.1581 1.6251
N 1.6293 -0.0320 2.6196
O 0.6275 0.6146 2.8863
O 2.7481 0.1853 3.0543
C 0.0697 -1.6442 1.5494
C -0.8767 -0.7742 0.7522
O -2.0847 -0.8450 0.9022
H -2.0720 2.5253 -3.1572
H -2.8116 1.0088 -3.6664
H -3.2476 1.7342 -2.0998
H -2.0878 0.9508 -0.3164
H 1.1697 1.3831 0.4027
H 1.3071 0.7307 -1.2400
H 2.9947 -0.2661 0.3529
H 1.9492 -1.4559 -0.4295
H 2.1714 -1.9252 2.0008
H -0.3687 -1.7704 2.5356
H 0.0750 -2.6224 1.0649

Vibrational wavenumbers, cm⁻¹: 41, 47, 54, 58, 91, 101, 114, 223, 280, 298, 323, 350, 376, 393, 464, 500, 523, 568, 594, 616, 638, 661, 710, 783, 802, 876, 913, 927, 964, 992, 1007, 1028, 1060, 1083, 1132, 1152, 1200, 1240, 1256, 1271, 1321, 1335, 1354, 1367, 1379, 1392, 1407, 1409, 1455, 1473, 1483, 1487, 1496, 1521, 1548, 1611, 1728, 1776, 3034, 3061, 3065, 3070, 3126, 3128, 3130, 3139, 3140, 3165, 3556
Zero-point energy: 124.2 kcal/mol
Entropy at 298.15 K (vibrations below 60 cm^-1 counted as 60): 490.4 J/(mol K)
Rotational constants (GHz): 1.475, 0.420, 0.386

**CC(=O)NN1CCCCC1=O, C7H12N2O2**

23
CC(=O)NN1CCCCC1=O
C 1.5862 -2.3298 -2.3112
C 1.0787 -1.6022 -1.0978
O 0.7648 -2.1444 -0.0634
N 1.0268 -0.2198 -1.2456
N 0.2127 0.4634 -0.3500
C 0.8756 0.8333 0.8978
C -0.0474 1.6446 1.7842
C -1.3809 0.9305 1.9310
C -2.0419 0.8185 0.5651
C -1.1398 0.2451 -0.5024
O -1.5735 -0.3188 -1.4894
H 2.2372 -1.7078 -2.9216
H 2.1133 -3.2242 -1.9960
H 0.7229 -2.6236 -2.9075
H 0.9127 0.1044 -2.1937
H 1.7662 1.4004 0.6317
H 1.1896 -0.0791 1.4098
H -0.2059 2.6342 1.3493
H 0.4370 1.7837 2.7502
H -1.2147 -0.0674 2.3427
H -2.0366 1.4620 2.6198
H -2.9296 0.1905 0.5806
H -2.3532 1.8063 0.2163

Vibrational wavenumbers, cm⁻¹: 64, 68, 86, 93, 116, 166, 310, 322, 328, 381, 436, 466, 515, 550, 573, 623, 654, 687, 755, 840, 897, 941, 945, 970, 996, 1019, 1057, 1087, 1122, 1153, 1188, 1209, 1246, 1284, 1300, 1314, 1339, 1369, 1382, 1396, 1401, 1452, 1474, 1479, 1494, 1495, 1504, 1519, 1535, 1738, 1792, 3036, 3042, 3043, 3048, 3057, 3096, 3097, 3104, 3123, 3134, 3169, 3587
Zero-point energy: 122.5 kcal/mol
Entropy at 298.15 K (vibrations below 60 cm^-1 counted as 60): 433.6 J/(mol K)
Rotational constants (GHz): 2.125, 0.809, 0.702